## Conformers of NC/C(CCCl)=N\O, computed (isolated molecules, atoms numbered as in the SMILES, hydrogens last, machine-learned potential, ±0.4 kJ/mol)

conformer  shape                                                                                        energy above the lowest (kJ/mol)
1          H9-N1-C2-C3 59°; N1-C2-C3-C4 -107°; C2-C3-C4-C5 177°; C3-C4-C5-Cl6 -179°; C3-N7-O8-H17 178°  0.0
2          H9-N1-C2-C3 -67°; N1-C2-C3-C4 -101°; C2-C3-C4-C5 67°; C3-C4-C5-Cl6 -175°; C3-N7-O8-H17 177°  0.2
3          H9-N1-C2-C3 -57°; N1-C2-C3-C4 -112°; C2-C3-C4-C5 85°; C3-C4-C5-Cl6 -67°; C3-N7-O8-H17 177°   0.4
4          H9-N1-C2-C3 73°; N1-C2-C3-C4 41°; C2-C3-C4-C5 50°; C3-C4-C5-Cl6 59°; C3-N7-O8-H17 179°       0.8
5          H9-N1-C2-C3 57°; N1-C2-C3-C4 109°; C2-C3-C4-C5 75°; C3-C4-C5-Cl6 -175°; C3-N7-O8-H17 -179°   3.0